## Proton affinities, calculated (isolated molecules, 298.15 K, machine-learned potential, ±2 kJ/mol)

### C=CC=C(C=O)CC

| ion formed | atom | proton affinity (kJ/mol) |
| --- | --- | --- |
| C=CC=C(C=[OH+])CC | O | 857.1 |

### C=CC=C(C=O)CC#N

| ion formed | atom | proton affinity (kJ/mol) |
| --- | --- | --- |
| C=CC=C(C=[OH+])CC#N | O | 810.2 |
| C=CC=C(C=O)CC#[NH+] | N | 809.1 |